Computed electron affinities of radicals (gas phase, 298.15 K, ±1.8 kJ/mol):

radical	anion	electron affinity (kJ/mol)
CC1CCCC1[O]	CC1CCCC1[O-]	187